Computed heats of reaction (isolated molecules, 298.15 K, machine-learned potential, ±0.03 eV):

reaction	type	reaction enthalpy (eV)	ΔG (eV)
NCCNC(=O)CC=O + chlorine (ClCl) -> NC(Cl)CNC(=O)CC=O + hydrogen chloride (Cl)	chlorination of a saturated carbon	-1.547	-1.498